# Conformers (calculated, gas phase, atoms numbered as in the SMILES, hydrogens last, ±0.1 kcal/mol)

## NCNC(=S)NCCO

| conformer | shape | ΔE (kcal/mol) |
| --- | --- | --- |
| 1 | H10-N1-C2-N3 64°; N1-C2-N3-C4 73°; C2-N3-C4-S5 156°; N3-C4-N6-C7 -178°; C4-N6-C7-C8 -85°; hydrogen bond N6-H···N1 2.06 Å | 0.00 |
| 2 | H10-N1-C2-N3 -64°; N1-C2-N3-C4 72°; C2-N3-C4-S5 2°; N3-C4-N6-C7 -14°; C4-N6-C7-C8 176° | 1.09 |
| 3 | H10-N1-C2-N3 -63°; N1-C2-N3-C4 71°; C2-N3-C4-S5 4°; N3-C4-N6-C7 -16°; C4-N6-C7-C8 -179° | 1.22 |
| 4 | H10-N1-C2-N3 -160°; N1-C2-N3-C4 -171°; C2-N3-C4-S5 3°; N3-C4-N6-C7 -22°; C4-N6-C7-C8 97°; hydrogen bond N3-H···O9 1.99 Å | 1.43 |
| 5 | H10-N1-C2-N3 -63°; N1-C2-N3-C4 -167°; C2-N3-C4-S5 4°; N3-C4-N6-C7 -24°; C4-N6-C7-C8 98°; hydrogen bond N3-H···O9 1.97 Å | 1.48 |

## NCNC(=S)NCN

| conformer | shape | ΔE (kcal/mol) |
| --- | --- | --- |
| 1 | H9-N1-C2-N3 64°; N1-C2-N3-C4 73°; C2-N3-C4-S5 156°; N3-C4-N6-C7 -177°; C4-N6-C7-N8 71°; hydrogen bond N6-H···N1 2.09 Å | 0.00 |
| 2 | H9-N1-C2-N3 63°; N1-C2-N3-C4 -76°; C2-N3-C4-S5 3°; N3-C4-N6-C7 -24°; C4-N6-C7-N8 72°; hydrogen bond N3-H···N8 2.07 Å | 0.46 |
| 3 | H9-N1-C2-N3 63°; N1-C2-N3-C4 71°; C2-N3-C4-S5 161°; N3-C4-N6-C7 -175°; C4-N6-C7-N8 77°; hydrogen bond N6-H···N1 2.08 Å | 1.40 |
| 4 | H9-N1-C2-N3 -82°; N1-C2-N3-C4 167°; C2-N3-C4-S5 -3°; N3-C4-N6-C7 22°; C4-N6-C7-N8 -73°; hydrogen bond N3-H···N8 2.11 Å | 2.79 |
| 5 | H9-N1-C2-N3 85°; N1-C2-N3-C4 -173°; C2-N3-C4-S5 5°; N3-C4-N6-C7 -175°; C4-N6-C7-N8 71° | 2.96 |

## NCNC(=S)NOC(F)(F)F

| conformer | shape | ΔE (kcal/mol) |
| --- | --- | --- |
| 1 | H12-N1-C2-N3 -63°; N1-C2-N3-C4 73°; C2-N3-C4-S5 1°; N3-C4-N6-O7 -28°; C4-N6-O7-C8 127° | 0.00 |
| 2 | H12-N1-C2-N3 148°; N1-C2-N3-C4 170°; C2-N3-C4-S5 0°; N3-C4-N6-O7 -27°; C4-N6-O7-C8 125° | 1.99 |
| 3 | H12-N1-C2-N3 -62°; N1-C2-N3-C4 172°; C2-N3-C4-S5 0°; N3-C4-N6-O7 28°; C4-N6-O7-C8 -127° | 2.43 |
| 4 | H12-N1-C2-N3 57°; N1-C2-N3-C4 74°; C2-N3-C4-S5 0°; N3-C4-N6-O7 -26°; C4-N6-O7-C8 -87° | 2.69 |
| 5 | H12-N1-C2-N3 69°; N1-C2-N3-C4 68°; C2-N3-C4-S5 168°; N3-C4-N6-O7 -165°; C4-N6-O7-C8 -119°; hydrogen bond N6-H···N1 2.05 Å | 5.58 |

## NNC(=S)N[C@@H]1CO1

| conformer | shape | ΔE (kcal/mol) |
| --- | --- | --- |
| 1 | H9-N1-N2-C3 -133°; N1-N2-C3-S4 -168°; N2-C3-N5-C6 -175°; C3-N5-C6-C7 -175° | 0.00 |
| 2 | H9-N1-N2-C3 34°; N1-N2-C3-S4 6°; N2-C3-N5-C6 -20°; C3-N5-C6-C7 149°; hydrogen bond N2-H···O8 2.28 Å | 0.28 |
| 3 | H9-N1-N2-C3 33°; N1-N2-C3-S4 9°; N2-C3-N5-C6 -170°; C3-N5-C6-C7 172° | 2.01 |
| 4 | H9-N1-N2-C3 81°; N1-N2-C3-S4 -8°; N2-C3-N5-C6 176°; C3-N5-C6-C7 -95° | 2.13 |
| 5 | H9-N1-N2-C3 80°; N1-N2-C3-S4 -9°; N2-C3-N5-C6 15°; C3-N5-C6-C7 -96° | 2.91 |